Geometry, computed (isolated molecules, Å, at the energy minimum)

38
C16H16ClF2NOS
H -1.0192 0.2989 -1.0439
H 1.3468 0.5243 -1.4740
C -1.8134 0.0277 1.0166
Cl 1.6578 -4.6483 -3.5323
O 0.7381 0.2885 3.5057
H -0.6735 -1.5151 2.0749
C 2.2671 -2.0243 -3.5204
C 1.5586 -3.0431 -2.8955
C 2.9937 0.3638 -3.6107
H -2.1237 -0.9879 2.9505
H 2.8691 -2.2319 -4.3915
H 0.7472 1.7353 4.9843
C -0.3423 1.6149 1.8837
C -0.5346 0.5038 2.9475
H 2.2318 1.5834 3.9904
F 3.1345 0.1674 -4.9460
H 3.9933 0.4468 -3.1846
C -1.3143 -0.6671 2.2984
N -0.1112 -1.2983 -0.1306
H -4.0008 0.3511 1.1211
C 2.1793 -0.7396 -2.9983
H -2.4199 1.6738 2.2126
H -3.3915 2.6330 0.2716
F 2.3774 1.5618 -3.4386
C 0.7812 -2.8091 -1.7734
H -1.1737 0.9479 3.7216
H -2.1781 1.9366 -0.8104
C -3.2089 0.3634 0.3748
C -0.9172 -0.3129 -0.1428
C -1.7565 1.5369 1.3523
H -3.5095 -0.2169 -0.4948
C 1.3939 -0.4756 -1.8812
C 0.6803 -1.5099 -1.2763
S 0.4561 2.8926 2.8657
H 0.2495 -3.6141 -1.2887
C 1.1476 1.5507 3.9869
C -2.6806 1.8220 0.1453
H 0.3653 1.2697 1.1300
SMILES: FC(F)c1cc(Cl)cc(/N=C/[C@]23CC[C@@H]2[C@H]2SCO[C@@H]2C3)c1

30
C15H10F2N2O
C -2.3832 -0.9995 1.3168
H -2.8439 -1.9704 1.4288
C 2.2852 -1.1964 -0.9187
N -1.2314 -0.9855 0.5830
H 0.4872 2.6327 0.1557
F 4.6288 -2.7142 -0.4309
N 1.9949 -2.8620 -2.6320
H -3.6945 2.5514 2.8321
H -0.4151 4.7198 1.1212
H -0.9057 -1.2501 -2.0385
C 0.9530 -0.8427 -1.0232
C -0.4214 2.6245 0.7385
H -2.5003 4.6726 2.4574
C -2.7835 2.5733 2.2496
C -2.1152 3.7537 2.0383
H -3.8442 0.0468 2.4568
H 2.9381 -0.7023 -0.2150
C 4.1912 -2.6208 -1.7141
H 4.3497 -3.5706 -2.2178
H 0.1088 -3.0318 -3.4325
C -0.6436 0.1566 0.4211
C -2.2874 1.3665 1.7055
O 0.5304 0.2272 -0.2729
C 0.7108 -2.4955 -2.7117
C 0.1383 -1.4982 -1.9383
F 4.9620 -1.6740 -2.3151
C -0.9272 3.7815 1.2782
C -2.9318 0.1134 1.8816
C -1.0976 1.4031 0.9470
C 2.7475 -2.2090 -1.7509
SMILES: FC(F)c1cc(Oc2nccc3ccccc23)ccn1

42
C16H18F2N4OS
H 0.6351 3.1187 -1.0582
C -0.8108 -2.9656 1.7999
C 1.0715 1.0274 -1.1805
H 2.1448 1.0900 -0.9464
C -0.5032 -1.7279 2.5966
H 0.3124 -1.7562 -1.2220
N -0.9628 0.2024 -5.8073
H 1.2389 3.6938 -3.3769
H -1.2781 -2.4376 4.4766
H -1.8811 -2.9631 1.5756
H 0.4584 1.4204 0.7157
H -0.6235 -3.8452 2.4165
C 0.4645 1.3275 -4.3766
C 0.2759 0.5783 -5.5655
C -0.7122 1.5111 -3.6989
C -0.1381 -1.6883 -0.2323
S -1.9450 0.7442 -4.5969
H -1.4272 1.6626 -1.6790
H 0.9533 0.2190 -1.9038
H 2.5845 2.8818 -2.5479
H -0.5023 0.7499 6.3820
H 1.0231 -3.2407 0.7018
N 0.3536 0.5187 2.6924
C -0.8290 -0.2253 6.0317
F -0.2308 -1.1931 6.7754
C -0.0274 -3.0202 0.4957
H 1.0621 0.3080 -6.2555
N 0.2682 0.7322 -0.0048
F -2.1663 -0.3501 6.2409
H -1.2492 3.2054 -2.5109
C 1.5734 2.7547 -2.9269
C -0.8064 2.2162 -2.3827
C -0.5177 -0.4270 4.5796
H -1.1882 -1.4190 -0.3726
C 0.5395 -0.5792 0.5642
H 1.6240 -0.7888 0.5772
C 0.6158 2.3341 -1.8198
C 0.0971 -0.5970 2.0134
C -0.8150 -1.6236 3.9345
N 0.0452 0.6138 3.9816
O 1.6796 1.7677 -3.9593
H -0.4065 -3.8299 -0.1264
SMILES: FC(F)c1cc2c(nn1)[C@H](NC[C@H]1COc3cnsc3C1)CCC2

18
C9H6F2S
C -0.5147 0.1979 -0.2755
H -0.9940 -2.0143 3.1122
H -1.9499 -0.7025 1.1706
H -2.3809 0.8408 -1.1459
C 0.1335 -1.0444 1.5730
C 0.8865 0.2296 -0.4006
C -0.6872 1.5234 -2.2710
C 1.5108 0.9026 -1.4536
C 0.7126 1.5455 -2.3814
C -0.9214 -0.5481 0.8783
H 2.5876 0.9203 -1.5399
C 0.0410 -1.8549 2.8136
H 1.1735 2.0733 -3.2039
H -1.2860 2.0344 -3.0109
F 0.6942 -1.2502 3.8408
S 1.6672 -0.6419 0.8763
F 0.6302 -3.0686 2.6483
C -1.3030 0.8571 -1.2305
SMILES: FC(F)c1cc2ccccc2s1